# Tautomers (calculated, gas phase, 298.15 K, from a machine-learned potential, ±0.5 kcal/mol)

tautomer A,tautomer B,ΔH (A to B) (kcal/mol),ΔG (A to B) (kcal/mol)
CC=C1NC(C2CC2)=CO1,CCc1nc(C2CC2)co1,-25.9,-25.4
OC1OC(C(F)(F)F)CC1=S,O=C1OC(C(F)(F)F)CC1S,-23.3,-23.3
OC1OC(C(F)(F)F)C=C1S,O=C1OC(C(F)(F)F)CC1S,-19.9,-19.6
OC1=C(S)CC(C(F)(F)F)O1,O=C1OC(C(F)(F)F)CC1S,-18.5,-18.5
Nc1ccc(C2N=C(O)C2c2cccs2)cc1,Nc1ccc(C2NC(=O)C2c2cccs2)cc1,-16.4,-16.4
Nc1ccc(C2NC(O)=C2c2cccs2)cc1,Nc1ccc(C2NC(=O)C2c2cccs2)cc1,-25.8,-25.4